## Bond lengths and angles (computed, isolated molecules, atoms numbered as in the SMILES, hydrogens last)

### NC(=O)c1cc(Sc2ncnn2/C=C/c2ncsc2S)n[nH]1

{"bond": "N1-C2", "length_angstrom": 1.351}
{"bond": "C2=O3", "length_angstrom": 1.218}
{"bond": "C2-C4", "length_angstrom": 1.480}
{"bond": "C4:C5", "length_angstrom": 1.381}
{"bond": "C5:C6", "length_angstrom": 1.407}
{"bond": "C6-S7", "length_angstrom": 1.754}
{"bond": "S7-C8", "length_angstrom": 1.751}
{"bond": "C8:N9", "length_angstrom": 1.321}
{"bond": "N9:C10", "length_angstrom": 1.357}
{"bond": "C10:N11", "length_angstrom": 1.318}
{"bond": "N11:N12", "length_angstrom": 1.359}
{"bond": "N12-C13", "length_angstrom": 1.407}
{"bond": "C13=C14", "length_angstrom": 1.336}
{"bond": "C14-C15", "length_angstrom": 1.449}
{"bond": "C15:N16", "length_angstrom": 1.378}
{"bond": "N16:C17", "length_angstrom": 1.298}
{"bond": "C17:S18", "length_angstrom": 1.720}
{"bond": "S18:C19", "length_angstrom": 1.721}
{"bond": "C19-S20", "length_angstrom": 1.752}
{"bond": "C6:N21", "length_angstrom": 1.335}
{"bond": "N21:N22", "length_angstrom": 1.336}
{"bond": "N22:C4", "length_angstrom": 1.348}
{"bond": "N12:C8", "length_angstrom": 1.363}
{"bond": "C19:C15", "length_angstrom": 1.377}

{"angle": "N1-C2-O3", "value_degrees": 124.0}
{"angle": "N1-C2-C4", "value_degrees": 115.9}
{"angle": "O3-C2-C4", "value_degrees": 120.1}
{"angle": "C2-C4-C5", "value_degrees": 135.6}
{"angle": "C2-C4-N22", "value_degrees": 117.8}
{"angle": "C5-C4-N22", "value_degrees": 106.6}
{"angle": "C4-C5-C6", "value_degrees": 104.1}
{"angle": "C5-C6-S7", "value_degrees": 128.5}
{"angle": "C5-C6-N21", "value_degrees": 111.8}
{"angle": "S7-C6-N21", "value_degrees": 119.7}
{"angle": "C6-S7-C8", "value_degrees": 98.9}
{"angle": "S7-C8-N9", "value_degrees": 122.4}
{"angle": "S7-C8-N12", "value_degrees": 127.4}
{"angle": "N9-C8-N12", "value_degrees": 110.1}

### NC(=O)c1cc(Sc2ncnn2/C=C\c2ncsc2S)n[nH]1

{"bond": "N1-C2", "length_angstrom": 1.354}
{"bond": "C2=O3", "length_angstrom": 1.220}
{"bond": "C2-C4", "length_angstrom": 1.478}
{"bond": "C4:C5", "length_angstrom": 1.378}
{"bond": "C5:C6", "length_angstrom": 1.406}
{"bond": "C6-S7", "length_angstrom": 1.759}
{"bond": "S7-C8", "length_angstrom": 1.745}
{"bond": "C8:N9", "length_angstrom": 1.319}
{"bond": "N9:C10", "length_angstrom": 1.360}
{"bond": "C10:N11", "length_angstrom": 1.318}
{"bond": "N11:N12", "length_angstrom": 1.359}
{"bond": "N12-C13", "length_angstrom": 1.405}
{"bond": "C13=C14", "length_angstrom": 1.334}
{"bond": "C14-C15", "length_angstrom": 1.470}
{"bond": "C15:N16", "length_angstrom": 1.379}
{"bond": "N16:C17", "length_angstrom": 1.305}
{"bond": "C17:S18", "length_angstrom": 1.710}
{"bond": "S18:C19", "length_angstrom": 1.720}
{"bond": "C19-S20", "length_angstrom": 1.749}
{"bond": "C6:N21", "length_angstrom": 1.333}
{"bond": "N21:N22", "length_angstrom": 1.339}
{"bond": "N22:C4", "length_angstrom": 1.348}
{"bond": "N12:C8", "length_angstrom": 1.361}
{"bond": "C19:C15", "length_angstrom": 1.370}

{"angle": "N1-C2-O3", "value_degrees": 124.7}
{"angle": "N1-C2-C4", "value_degrees": 114.5}
{"angle": "O3-C2-C4", "value_degrees": 120.9}
{"angle": "C2-C4-C5", "value_degrees": 133.2}
{"angle": "C2-C4-N22", "value_degrees": 119.9}
{"angle": "C5-C4-N22", "value_degrees": 106.8}
{"angle": "C4-C5-C6", "value_degrees": 103.8}
{"angle": "C5-C6-S7", "value_degrees": 128.8}
{"angle": "C5-C6-N21", "value_degrees": 112.3}
{"angle": "S7-C6-N21", "value_degrees": 118.9}
{"angle": "C6-S7-C8", "value_degrees": 98.2}
{"angle": "S7-C8-N9", "value_degrees": 125.1}
{"angle": "S7-C8-N12", "value_degrees": 124.7}
{"angle": "N9-C8-N12", "value_degrees": 110.2}

### C/C(=C/c1cccs1)B(O)O

{"bond": "C1-C2", "length_angstrom": 1.507}
{"bond": "C2=C3", "length_angstrom": 1.347}
{"bond": "C3-C4", "length_angstrom": 1.468}
{"bond": "C4:C5", "length_angstrom": 1.374}
{"bond": "C5:C6", "length_angstrom": 1.422}
{"bond": "C6:C7", "length_angstrom": 1.365}
{"bond": "C7:S8", "length_angstrom": 1.711}
{"bond": "C2-B9", "length_angstrom": 1.576}
{"bond": "B9-O10", "length_angstrom": 1.364}
{"bond": "B9-O11", "length_angstrom": 1.361}
{"bond": "S8:C4", "length_angstrom": 1.726}

{"angle": "C1-C2-C3", "value_degrees": 118.5}
{"angle": "C1-C2-B9", "value_degrees": 115.7}
{"angle": "C3-C2-B9", "value_degrees": 125.7}
{"angle": "C2-C3-C4", "value_degrees": 127.2}
{"angle": "C3-C4-C5", "value_degrees": 129.3}
{"angle": "C3-C4-S8", "value_degrees": 120.3}
{"angle": "C5-C4-S8", "value_degrees": 110.3}
{"angle": "C4-C5-C6", "value_degrees": 113.2}
{"angle": "C5-C6-C7", "value_degrees": 112.3}
{"angle": "C6-C7-S8", "value_degrees": 111.6}
{"angle": "C7-S8-C4", "value_degrees": 92.5}
{"angle": "C2-B9-O10", "value_degrees": 115.8}
{"angle": "C2-B9-O11", "value_degrees": 126.6}
{"angle": "O10-B9-O11", "value_degrees": 117.5}

### C/C(=C\c1cccs1)B(O)O

{"bond": "C1-C2", "length_angstrom": 1.507}
{"bond": "C2=C3", "length_angstrom": 1.352}
{"bond": "C3-C4", "length_angstrom": 1.448}
{"bond": "C4:C5", "length_angstrom": 1.379}
{"bond": "C5:C6", "length_angstrom": 1.414}
{"bond": "C6:C7", "length_angstrom": 1.368}
{"bond": "C7:S8", "length_angstrom": 1.708}
{"bond": "C2-B9", "length_angstrom": 1.562}
{"bond": "B9-O10", "length_angstrom": 1.365}
{"bond": "B9-O11", "length_angstrom": 1.369}
{"bond": "S8:C4", "length_angstrom": 1.731}

{"angle": "C1-C2-C3", "value_degrees": 122.2}
{"angle": "C1-C2-B9", "value_degrees": 121.2}
{"angle": "C3-C2-B9", "value_degrees": 116.7}
{"angle": "C2-C3-C4", "value_degrees": 130.3}
{"angle": "C3-C4-C5", "value_degrees": 124.0}
{"angle": "C3-C4-S8", "value_degrees": 126.2}
{"angle": "C5-C4-S8", "value_degrees": 109.8}
{"angle": "C4-C5-C6", "value_degrees": 113.7}
{"angle": "C5-C6-C7", "value_degrees": 112.2}
{"angle": "C6-C7-S8", "value_degrees": 111.9}
{"angle": "C7-S8-C4", "value_degrees": 92.5}
{"angle": "C2-B9-O10", "value_degrees": 119.3}
{"angle": "C2-B9-O11", "value_degrees": 123.8}
{"angle": "O10-B9-O11", "value_degrees": 116.9}